Reaction enthalpies from bond strengths (computed, isolated molecules, 298.15 K, bond dissociation enthalpies in kcal/mol, ±0.6 kcal/mol):

CN(C)N1CCC(Cc2ccccc2)C1 + ClCl → CN(C)N1CCC(Cc2ccc(Cl)cc2)C1 + Cl
Broken: C-H in CN(C)N1CCC(Cc2ccccc2)C1 112.8, Cl-Cl in ClCl 57.8
Formed: C-Cl in CN(C)N1CCC(Cc2ccc(Cl)cc2)C1 96.9, H-Cl in Cl 103.0
ΔH = 170.6 - 199.9 = -29.3 kcal/mol

CN(C)CC(N)C#N + O → N#CC(N)CO + CNC
Broken: C-N in CN(C)CC(N)C#N 81.1, O-H in O 118.6
Formed: C-O in N#CC(N)CO 97.1, N-H in CNC 93.8
ΔH = 199.7 - 190.9 = 8.8 kcal/mol